Enthalpies of isomers (computed, isolated molecules, 298.15 K)

**C9H16O2 (±0.2 kcal/mol)**

isomer: ΔH relative to the lowest isomer listed (kcal/mol)
CC(C)(C)[C@H]1CO[C@H](C=O)C1: 0.0
CC(C)(C)[C@H]1CO[C@@H](C=O)C1: 0.0

**C12H9F3 (±0.2 kcal/mol)**

C#CCc1cccc(/C=C/C(F)(F)F)c1: 0.0
C#CCc1cccc(/C=C\C(F)(F)F)c1: 4.3

**C6H9NO2 (±0.19 kcal/mol)**

CC#C/C(COC)=N\O: 0.0
CC#C/C(COC)=N/O: 1.9

**C9H14OS (±0.2 kcal/mol)**

C=C[C@H](OC/C=C\S)C1CC1: 0.0
C=C[C@H](OC/C=C/S)C1CC1: 0.1

**C18H22N2O2 (±0.9 kcal/mol)**

CC(C)(C)[C@](C)(CC(=O)Oc1ccccc1)c1ncccn1: 0.0
C#C[C@H]1CC[C@@]2(COc3ccccc3)CCN[C@@]12NC(C)=O: 37.0

**C6H10BBrO3 (±0.2 kcal/mol)**

C=C[C@H](Br)OC/C=C/B(O)O: 0.0
C=C[C@H](Br)OC/C=C\B(O)O: 1.7

**C7H10O2 (±0.19 kcal/mol)**

O=C(O)C/C=C/C1CC1: 0.0
O=C(O)C/C=C\C1CC1: 0.0

**C15H20N6O3 (±0.3 kcal/mol)**

CNc1[nH]c(/C=N\O)nc1NCC(=O)c1cccc(N)c1CCO: 0.0
CNc1[nH]c(/C=N/O)nc1NCC(=O)c1cccc(N)c1CCO: 0.1